# Tautomers (calculated, gas phase, 298.15 K, machine-learned potential, ±1.9 kJ/mol)

| tautomer A | tautomer B | ΔH (A to B) (kJ/mol) | ΔG (A to B) (kJ/mol) |
| --- | --- | --- | --- |
| NC(=O)c1c[nH]c(C=O)n1 | NC(=O)C1=NC(=CO)N=C1 | 71.2 | 71.5 |
| NC(=O)c1c[nH]c(C=O)n1 | N=C(O)c1cnc(C=O)[nH]1 | 62.6 | 63.8 |
| NC(=O)c1c[nH]c(C=O)n1 | NC(O)=C1C=NC(C=O)=N1 | 98.7 | 99.5 |
| NC(=O)c1c[nH]c(C=O)n1 | NC(=O)c1cnc(C=O)[nH]1 | 10.0 | 6.6 |